Electron affinities of radicals (calculated, gas phase, 298.15 K, machine-learned potential, ±0.5 kcal/mol)

radical: anion; electron affinity (kcal/mol)
CC(=O)OCC(N)C[NH]: CC(=O)OCC(N)C[NH-]; 27.1
CC(=O)OCC([NH])CN: CC(=O)OCC([NH-])CN; 32.0
[CH2]C(=O)OCC(N)CN: [CH2-]C(=O)OCC(N)CN; 46.3